## Conformers (computed, gas phase, atoms numbered as in the SMILES, hydrogens last, machine-learned potential, ±0.1 kcal/mol)

### CC(C)(C)COS(=O)(=O)c1ccccc1

conformer	shape	energy above the lowest (kcal/mol)
1	C1-C2-C5-O6 -59°; C2-C5-O6-S7 -167°; C5-O6-S7-O8 -40°; O6-S7-C10-C11 74°	0.00
2	C1-C2-C5-O6 -178°; C2-C5-O6-S7 -161°; C5-O6-S7-O8 -40°; O6-S7-C10-C11 -107°	0.01
3	C1-C2-C5-O6 58°; C2-C5-O6-S7 158°; C5-O6-S7-O8 172°; O6-S7-C10-C11 -72°	0.02
4	C1-C2-C5-O6 60°; C2-C5-O6-S7 177°; C5-O6-S7-O8 65°; O6-S7-C10-C11 -90°	1.22

### C=CN1CCN(Br)CC1

conformer	shape	energy above the lowest (kcal/mol)
1	C1-C2-N3-C4 8°	0.00
2	C1-C2-N3-C4 -143°	1.42
3	C1-C2-N3-C4 154°	7.66

### C=CCCC(=O)OC(=O)CC#N

conformer	shape	energy above the lowest (kcal/mol)
1	C1-C2-C3-C4 0°; C2-C3-C4-C5 -179°; C3-C4-C5-O6 -1°; C4-C5-O7-C8 164°; C5-O7-C8-O9 139°	0.00
2	C1-C2-C3-C4 -112°; C2-C3-C4-C5 59°; C3-C4-C5-O6 -126°; C4-C5-O7-C8 168°; C5-O7-C8-O9 138°	0.12
3	C1-C2-C3-C4 3°; C2-C3-C4-C5 75°; C3-C4-C5-O6 8°; C4-C5-O7-C8 176°; C5-O7-C8-O9 135°	0.37
4	C1-C2-C3-C4 -126°; C2-C3-C4-C5 68°; C3-C4-C5-O6 -89°; C4-C5-O7-C8 -172°; C5-O7-C8-O9 -125°	0.57
5	C1-C2-C3-C4 -117°; C2-C3-C4-C5 55°; C3-C4-C5-O6 -124°; C4-C5-O7-C8 -165°; C5-O7-C8-O9 -151°	0.70

### C[C@H]1CCC[C@H]1C(=O)Nc1ccccc1

conformer	shape	energy above the lowest (kcal/mol)
1	C5-C6-C7-O8 35°; C6-C7-N9-C10 -174°; C7-N9-C10-C11 173°	0.00
2	C5-C6-C7-O8 32°; C6-C7-N9-C10 -175°; C7-N9-C10-C11 169°	0.04
3	C5-C6-C7-O8 18°; C6-C7-N9-C10 -175°; C7-N9-C10-C11 177°	0.47
4	C5-C6-C7-O8 -151°; C6-C7-N9-C10 175°; C7-N9-C10-C11 -177°	1.60

### CCc1cc2ccccc2cc1NCc1cnc[nH]1

conformer	shape	energy above the lowest (kcal/mol)
1	C1-C2-C3-C4 99°; C11-C12-N13-C14 -37°; C12-N13-C14-C15 -69°; N13-C14-C15-C16 -114°	0.00
2	C1-C2-C3-C4 -103°; C11-C12-N13-C14 -22°; C12-N13-C14-C15 -73°; N13-C14-C15-C16 -121°	0.14
3	C1-C2-C3-C4 -3°; C11-C12-N13-C14 -24°; C12-N13-C14-C15 -73°; N13-C14-C15-C16 -118°	0.18
4	C1-C2-C3-C4 -103°; C11-C12-N13-C14 -18°; C12-N13-C14-C15 79°; N13-C14-C15-C16 -154°	0.22
5	C1-C2-C3-C4 4°; C11-C12-N13-C14 11°; C12-N13-C14-C15 180°; N13-C14-C15-C16 -127°	0.49

### COC/C=C/c1ccc(C(F)(F)F)cc1

conformer	shape	energy above the lowest (kcal/mol)
1	C1-O2-C3-C4 -178°; O2-C3-C4-C5 1°; C4-C5-C6-C7 14°; C8-C9-C10-F11 -22°	0.00
2	C1-O2-C3-C4 70°; O2-C3-C4-C5 -123°; C4-C5-C6-C7 -166°; C8-C9-C10-F11 -82°	0.19
3	C1-O2-C3-C4 176°; O2-C3-C4-C5 127°; C4-C5-C6-C7 164°; C8-C9-C10-F11 -158°	0.46
4	C1-O2-C3-C4 -177°; O2-C3-C4-C5 -126°; C4-C5-C6-C7 -14°; C8-C9-C10-F11 144°	0.48
5	C1-O2-C3-C4 -72°; O2-C3-C4-C5 -114°; C4-C5-C6-C7 -163°; C8-C9-C10-F11 -83°	1.70